Tautomers, calculated (gas phase, 298.15 K, machine-learned potential, ±2 kJ/mol)

| tautomer A | tautomer B | ΔH (A to B) (kJ/mol) | ΔG (A to B) (kJ/mol) |
| --- | --- | --- | --- |
| CC(C)C1C(=O)OCC1CC(=O)O | CC(C)C1C(=O)OCC1C=C(O)O | 100.7 | 99.9 |
| CC(C)C1C(=O)OCC1CC(=O)O | CC(C)C1=C(O)OCC1CC(=O)O | 97.9 | 95.1 |
| CC(C)C1C(=O)OCC1CC(=O)O | CC(C)C1=C(O)OCC1C=C(O)O | 199.9 | 200.1 |
| O=CC1CC(S)CO1 | OC=C1CC(S)CO1 | 16.5 | 16.2 |